Computed reaction enthalpies from bond strengths (isolated molecules, 298.15 K, bond dissociation enthalpies in kcal/mol, ±0.5 kcal/mol)

C=CCC(C)(C)C(C)=O + Cl → C=CCC(C)(C)C(=O)CCl + [H][H]
Broken: C-H in C=CCC(C)(C)C(C)=O 97.0, Cl-H in Cl 103.0
Formed: C-Cl in C=CCC(C)(C)C(=O)CCl 75.6, H-H in [H][H] 104.1
ΔH = 200.0 - 179.7 = 20.3 kcal/mol

C=CCC(C)(C)C(N)=O + OO → CC(C)(CO)C(N)=O + C=CO
Broken: C-C in C=CCC(C)(C)C(N)=O 100.4, O-O in OO 50.1
Formed: C-O in CC(C)(CO)C(N)=O 96.4, C-O in C=CO 109.7
ΔH = 150.5 - 206.1 = -55.6 kcal/mol